**Spider of single atoms of Cl and Na, Na22Cl16, computed**

Start (Å):
Na (1.49, 1.94, -0.00); Na (-0.58, 2.37, 0.13); Na (-2.11, 1.03, 0.05); Na (-2.00, -1.04, 0.00); Na (-0.57, -2.32, 0.00); Na (1.40, -2.00, -0.02); Cl (4.40, 1.86, 1.20); Cl (6.17, 2.63, 2.06); Cl (7.61, 3.14, 0.18); Cl (8.95, 3.93, -1.68); Na (1.66, 4.42, 1.24); Na (2.48, 6.21, 1.96); Na (3.08, 7.58, 0.05); Na (3.66, 9.11, -1.66); Cl (-1.86, 4.29, 1.03); Cl (-2.64, 6.13, 1.87); Cl (-3.21, 7.56, 0.13); Cl (-3.74, 9.02, -1.74); Na (-4.30, 1.70, 1.18); Na (-6.33, 2.53, 2.03); Na (-7.54, 3.13, 0.22); Na (-9.06, 3.62, -1.70); Cl (-4.31, -1.84, 1.03); Cl (-6.17, -2.61, 1.93); Cl (-7.63, -3.25, 0.05); Cl (-8.94, -3.83, -1.67); Na (-1.77, -4.29, 1.02); Na (-2.62, -6.16, 2.10); Na (-3.08, -7.73, 0.11); Na (-3.71, -9.08, -1.64); Cl (1.87, -4.16, 1.00); Cl (2.62, -6.17, 2.02); Cl (3.11, -7.49, 0.21); Cl (3.81, -9.02, -1.72); Na (4.38, -1.77, 1.14); Na (6.27, -2.51, 1.80); Na (7.66, -3.15, 0.11); Na (9.11, -3.68, -1.66)

Relaxed: Na22Cl16
Energy released: 58.2 eV, ±2%

Heated to 2200 K, 1.5 ps at each temperature: Na17Cl13, Na2Cl, Na2, Cl2 (chlorine) and Na